## Conformers of CC(=O)N[C@@H]1CCC[C@H]2CCCC[C@@H]21 (calculated, gas phase, atoms numbered as in the SMILES, hydrogens last, from a machine-learned potential, ±0.4 kJ/mol)

conformer: shape | energy above the lowest (kJ/mol)
1: C1-C2-N4-C5 176°; C2-N4-C5-C6 -129°; N4 on C5 axial; C10 on C9 equatorial; C13 on C14 equatorial; C8 on C9 equatorial; C5 on C14 equatorial | 0.0
2: C1-C2-N4-C5 -180°; C2-N4-C5-C6 -91°; N4 on C5 axial; C10 on C9 equatorial; C13 on C14 equatorial; C8 on C9 equatorial; C5 on C14 equatorial | 0.5
3: C1-C2-N4-C5 -177°; C2-N4-C5-C6 70°; N4 on C5 axial; C10 on C9 equatorial; C13 on C14 equatorial; C8 on C9 equatorial; C5 on C14 equatorial | 22.4
4: C1-C2-N4-C5 176°; C2-N4-C5-C6 -127° | 27.5
5: C1-C2-N4-C5 177°; C2-N4-C5-C6 -83° | 27.8